Computed enthalpies of isomers (gas phase, 298.15 K, from a machine-learned potential, ±1 kJ/mol)

C11H21N3

isomer: enthalpy above the lowest of these (kJ/mol)
C=C[C@@]1(/C=C/N)C[C@H](N)[C@@H](C(C)C)N1: 12.6
C=C[C@@]1(/C=C/N)C[C@@H](N)[C@@H](C(C)C)N1: 7.4
C=C[C@@]1(/C=C\N)C[C@@H](N)[C@H](C(C)C)N1: 2.5
C=C[C@@]1(/C=C\N)C[C@@H](N)[C@@H](C(C)C)N1: 0.0

C10H18N2O2

CC(=O)N[C@@H]1CNC[C@](C)(C(C)=O)C1: 12.8
CC(=O)N[C@@H]1CNC[C@@](C)(C(C)=O)C1: 0.0

C10H11F3

C=C(C)[C@H]1C=C[C@H](C(F)(F)F)C=C1: 1.7
C=C(C)[C@H]1C=C[C@@H](C(F)(F)F)C=C1: 0.0

C12H10ClNO6S

O=Cc1ccc(C(=O)O[C@@H]2C[C@@]2(SCO)[N+](=O)[O-])c(Cl)c1: 6.3
O=Cc1ccc(C(=O)O[C@@H]2C[C@]2(SCO)[N+](=O)[O-])c(Cl)c1: 0.0

C7H7NO3

O=C[C@H]1C=C[C@H]([N+](=O)[O-])C=C1: 2.4
O=C[C@H]1C=C[C@@H]([N+](=O)[O-])C=C1: 0.0

C5H7ClFNO2

O=C(CCCl)O/N=C/CF: 2.0
O=C(CCCl)O/N=C\CF: 0.0